Isomers (calculated, gas phase, 298.15 K)

C7H16O2Si (±0.2 kcal/mol)

isomer: enthalpy above the lowest of these (kcal/mol)
COC[C@H]1O[C@@H]1[Si](C)(C)C: 0.0
COC[C@H]1O[C@H]1[Si](C)(C)C: 1.9

C9H16 (±0.4 kcal/mol)

C=C[C@@H]1CC[C@@H](C)CC1: 0.2
C=CCC1CCCCC1: 3.9
C=C(C)C1CCCCC1: 0.0
C=C(C)[C@H]1CC[C@@H](C)C1: 3.7

C15H18ClN3S (±0.9 kcal/mol)

CS[C@H]1CCCC[C@@H]1/C=C/c1n[nH]c2cnc(Cl)cc12: 4.9
Clc1ncc(NCc2cnc3c(c2)CCCCCC3)s1: 0.0

C9H19FSi (±0.2 kcal/mol)

C[Si](C)(C)[C@H]1CCC[C@@H](F)C1: 0.0
C[Si](C)(C)[C@H]1CCC[C@H](F)C1: 0.3

C5H5F3O2 (±0.2 kcal/mol)

COC(=O)/C=C/C(F)(F)F: 0.0
COC(=O)/C=C\C(F)(F)F: 5.5

C10H12N5OPS (±0.3 kcal/mol)

CP(C)COc1ccnc(/N=N/c2ccsn2)n1: 0.0
CP(C)COc1ccnc(/N=N\c2ccsn2)n1: 6.3

C7H14BrN (±0.19 kcal/mol)

CC(C)(C)C/C=N\CBr: 2.9
CC(C)(C)C/C=N/CBr: 0.0

C4H11NSi (±0.16 kcal/mol)

CC/C=N/C[SiH3]: 0.0
CC/C=N\C[SiH3]: 2.5